Snake of single atoms of C, C12, calculated

Start (Å):
C 0.03 -0.04 0.13
C 0.88 1.49 -0.04
C 2.22 2.23 0.03
C 3.36 1.14 -0.09
C 4.30 -0.26 0.02
C 5.06 -1.54 -0.11
C 6.51 -2.04 0.17
C 7.58 -0.81 -0.06
C 8.44 0.35 -0.09
C 9.43 1.77 0.04
C 10.67 1.84 0.07
C 11.77 0.68 -0.13

Relaxed: C12
Energy released: 20.8 eV, ±2%

Wheel of single atoms of Al, Cl and H, Al9H9Cl8

Start (Å):
H 4.87 1.74 -0.01
Al 4.03 3.40 0.01
Cl 2.73 4.73 -0.06
H 1.05 5.19 0.03
Al -0.86 5.20 -0.03
Cl -2.77 4.57 -0.22
H -3.99 3.40 -0.05
Al -4.93 1.84 -0.12
Cl -5.36 -0.12 -0.08
H -4.97 -1.82 0.04
Al -4.06 -3.20 0.00
Cl -2.63 -4.70 -0.00
H -0.98 -5.17 -0.08
Al 0.91 -5.09 0.07
Cl 2.72 -4.66 -0.04
H 4.06 -3.28 0.01
Al 4.93 -1.86 0.02
Cl -3.58 0.02 0.09
H -1.74 -0.04 0.09
Al 0.05 0.00 0.03
Cl 1.87 -0.05 -0.11
H 3.47 -0.03 -0.11
Al -0.01 -3.57 -0.06
Cl 0.00 -1.80 0.02
H 0.03 1.79 0.03
Al 0.09 3.52 0.01

Relaxed: Al5H4Cl6, Al3H4Cl and AlHCl
Energy released: 46.6 eV, ±2%

Heated to 2200 K, 1.5 ps at each temperature: Al2H4Cl, AlH3, 2 AlHCl, AlCl2 and 3 AlCl